Computed bonds broken and formed (isolated molecules, 298.15 K, bond dissociation enthalpies in kcal/mol, ±0.5 kcal/mol):

C=COCCOC + CCl → C=COC + COCCCl; broken O-C in C=COCCOC 65.7, C-Cl in CCl 83.6; formed O-C in C=COC 64.1, C-Cl in COCCCl 84.8; ΔH 149.3 - 148.9 = 0.4 kcal/mol